Electron affinities of radicals (calculated, isolated molecules, 298.15 K, ±0.5 kcal/mol):

radical	anion	electron affinity (kcal/mol)
CN(C)C[N]CCO	CN(C)C[N-]CCO	33.4
C#CCC=CNC([CH2])=O	C#CCC=CNC([CH2-])=O	44.0
CC(=O)C(O)[C](O)C=O	CC(=O)C(O)[C-](O)C=O	45.7
CC(=O)[C](O)C(O)C=O	CC(=O)[C-](O)C(O)C=O	46.3
CN(C)CNCC[O]	CN(C)CNCC[O-]	48.7
C=CCN=CC[S]	C=CCN=CC[S-]	54.6
[CH2]C(=O)CC(=O)N=C	C=NC(=O)CC([CH2-])=O	55.2
C#CCC=C[N]C(C)=O	C#CCC=C[N-]C(C)=O	60.1
[CH2]C(=O)C(O)C(O)C=O	[CH2-]C(=O)C(O)C(O)C=O	60.1
C=NC(=O)[CH]C(C)=O	C=NC(=O)[CH-]C(C)=O	69.2
[S]c1cnc(Cl)nc1	[S-]c1cnc(Cl)nc1	71.6
CC(=O)C(O)C([O])C=O	CC(=O)C(O)C([O-])C=O	75.0
CC(=O)C([O])C(O)C=O	CC(=O)C([O-])C(O)C=O	77.6
C#CNC(=S)[N]S(C)=O	C#CNC(=S)[N-]S(C)=O	80.7
C#C[N]C(=S)NS(C)=O	C#C[N-]C(=S)NS(C)=O	81.2
[C]#CNC(=S)NS(C)=O	[C-]#CNC(=S)NS(C)=O	82.1
[C]#CCC=CNC(C)=O	[C-]#CCC=CNC(C)=O	84.1